**Computed bond dissociation enthalpy by substituent (isolated molecules, 298.15 K, from a machine-learned potential, ±0.03 eV)**

substituent	molecule	product	bond dissociation enthalpy (eV)
benzyl	Fc1cccc(OCCc2ccccc2)c1	Fc1cccc(O[CH]Cc2ccccc2)c1 + [H]	4.204
carbamoyl	NC(=O)COc1cccc(F)c1	NC(=O)[CH]Oc1cccc(F)c1 + [H]	3.948
methoxycarbonyl	COC(=O)COc1cccc(F)c1	COC(=O)[CH]Oc1cccc(F)c1 + [H]	3.899
acetamido	CC(=O)NCOc1cccc(F)c1	CC(=O)N[CH]Oc1cccc(F)c1 + [H]	4.156
aminomethyl	NCCOc1cccc(F)c1	NC[CH]Oc1cccc(F)c1 + [H]	4.206
trifluoromethyl	Fc1cccc(OCC(F)(F)F)c1	Fc1cccc(O[CH]C(F)(F)F)c1 + [H]	4.232
carboxy	O=C(O)COc1cccc(F)c1	O=C(O)[CH]Oc1cccc(F)c1 + [H]	3.867
ethyl	CCCOc1cccc(F)c1	CC[CH]Oc1cccc(F)c1 + [H]	4.196
formyl	O=CCOc1cccc(F)c1	O=C[CH]Oc1cccc(F)c1 + [H]	3.696
mercapto	Fc1cccc(OCS)c1	Fc1cccc(O[CH]S)c1 + [H]	4.078
methylthio	CSCOc1cccc(F)c1	CS[CH]Oc1cccc(F)c1 + [H]	4.047
tert-butyl	CC(C)(C)COc1cccc(F)c1	CC(C)(C)[CH]Oc1cccc(F)c1 + [H]	4.220

substituent	molecule	product	bond dissociation enthalpy (eV)
phenyl	NCNC(=O)NCc1ccccc1	NCNC(=O)[N]Cc1ccccc1 + [H]	4.433
ethyl	CCCNC(=O)NCN	CCC[N]C(=O)NCN + [H]	4.415
aminomethyl	NCCNC(=O)NCN	NCC[N]C(=O)NCN + [H]	4.469
chloro	NCNC(=O)NCCl	NCNC(=O)[N]CCl + [H]	4.537
H	CNC(=O)NCN	C[N]C(=O)NCN + [H]	4.394
bromo	NCNC(=O)NCBr	NCNC(=O)[N]CBr + [H]	4.513
vinyl	C=CCNC(=O)NCN	C=CC[N]C(=O)NCN + [H]	4.419
tert-butyl	CC(C)(C)CNC(=O)NCN	CC(C)(C)C[N]C(=O)NCN + [H]	4.402
benzyl	NCNC(=O)NCCc1ccccc1	NCNC(=O)[N]CCc1ccccc1 + [H]	4.493
methoxy	COCNC(=O)NCN	COC[N]C(=O)NCN + [H]	4.542
cyano	N#CCNC(=O)NCN	N#CC[N]C(=O)NCN + [H]	4.465
cyclopropyl	NCNC(=O)NCC1CC1	NCNC(=O)[N]CC1CC1 + [H]	4.460